Computed vibrations (gas phase, harmonic):

CC(C)(C)[C@@H]1CC[C@@H](C(F)(F)F)S1, C9H15F3S:

Harmonic vibrations (cm^-1): 26, 56, 86, 116, 158, 209, 222, 240, 259, 272, 273, 309, 328, 364, 378, 392, 427, 477, 496, 524, 546, 576, 680, 702, 750, 788, 869, 904, 948, 950, 953, 962, 983, 1018, 1024, 1052, 1055, 1118, 1149, 1159, 1195, 1209, 1239, 1259, 1282, 1288, 1298, 1312, 1333, 1353, 1385, 1401, 1404, 1407, 1431, 1487, 1490, 1492, 1495, 1503, 1511, 1516, 1526, 3025, 3028, 3029, 3037, 3053, 3059, 3079, 3101, 3103, 3105, 3106, 3110, 3113, 3120, 3123
Zero-point energy: 145.5 kcal/mol
Entropy at 298.15 K (vibrations below 60 cm^-1 counted as 60): 482.5 J/(mol K)
Rotational constants (GHz): 1.582, 0.376, 0.350

CC(C)(C)[C@@H]1CC[C@H](C(F)(F)F)S1, C9H15F3S:

Harmonic vibrations (cm^-1): 33, 59, 64, 169, 182, 194, 223, 254, 263, 265, 282, 308, 332, 358, 377, 388, 425, 498, 503, 534, 541, 590, 683, 695, 780, 796, 823, 902, 945, 950, 952, 962, 973, 998, 1034, 1051, 1075, 1094, 1143, 1163, 1191, 1212, 1221, 1258, 1266, 1286, 1301, 1316, 1336, 1358, 1384, 1397, 1401, 1406, 1432, 1486, 1490, 1492, 1494, 1504, 1511, 1516, 1525, 3023, 3026, 3030, 3037, 3060, 3070, 3098, 3099, 3102, 3105, 3106, 3110, 3112, 3124, 3133
Zero-point energy: 145.6 kcal/mol
Entropy at 298.15 K (vibrations below 60 cm^-1 counted as 60): 479.7 J/(mol K)
Rotational constants (GHz): 1.342, 0.442, 0.428

CC(C)(C)[C@@H]1CC[C@@H]([C@H](O)c2ccc3c[nH]nc3c2)c2nocc21, C19H23N3O2:

Harmonic vibrations (cm^-1): 21, 29, 31, 55, 62, 110, 138, 151, 169, 190, 218, 230, 234, 239, 260, 280, 295, 305, 327, 329, 367, 381, 390, 407, 431, 444, 446, 463, 482, 506, 525, 569, 597, 605, 609, 623, 668, 676, 701, 728, 746, 762, 771, 788, 796, 819, 834, 852, 881, 904, 913, 940, 947, 949, 950, 952, 958, 964, 968, 972, 988, 1016, 1038, 1055, 1072, 1077, 1107, 1135, 1150, 1153, 1168, 1178, 1200, 1211, 1224, 1242, 1246, 1260, 1261, 1278, 1282, 1302, 1306, 1317, 1327, 1338, 1359, 1365, 1381, 1386, 1398, 1401, 1404, 1430, 1433, 1441, 1448, 1485, 1491, 1493, 1494, 1497, 1503, 1506, 1512, 1517, 1519, 1530, 1550, 1600, 1636, 1686, 2999, 3012, 3021, 3027, 3029, 3032, 3036, 3044, 3096, 3097, 3100, 3102, 3106, 3114, 3119, 3127, 3164, 3196, 3224, 3272, 3279, 3671, 3801
Zero-point energy: 248.8 kcal/mol
Entropy at 298.15 K (vibrations below 60 cm^-1 counted as 60): 617.9 J/(mol K)
Rotational constants (GHz): 0.506, 0.117, 0.105